## Calculated conformers (isolated molecules, atoms numbered as in the SMILES, hydrogens last, machine-learned potential, ±0.1 kcal/mol)

### N#Cc1nnc(/N=N/c2cccc3nccnc23)c(OCC=O)n1

conformer	shape	ΔE (kcal/mol)
1	N5-C6-N7-N8 -51°; N7-N8-C9-C10 -33°; C6-C19-O20-C21 174°; C19-O20-C21-C22 -71°; O20-C21-C22-O23 2°	0.00
2	N5-C6-N7-N8 139°; N7-N8-C9-C10 30°; C6-C19-O20-C21 177°; C19-O20-C21-C22 -165°; O20-C21-C22-O23 -169°	0.04
3	N5-C6-N7-N8 139°; N7-N8-C9-C10 -27°; C6-C19-O20-C21 -170°; C19-O20-C21-C22 72°; O20-C21-C22-O23 -1°	0.34
4	N5-C6-N7-N8 48°; N7-N8-C9-C10 136°; C6-C19-O20-C21 175°; C19-O20-C21-C22 -73°; O20-C21-C22-O23 1°	1.68

### N#Cc1nnc(NS(=O)(=O)c2nnns2)nc1C(F)(F)[N+](=O)[O-]

conformer	shape	ΔE (kcal/mol)
1	N5-C6-N7-S8 175°; C6-N7-S8-O9 56°; N7-S8-C11-N12 -32°; N16-C17-C18-F19 147°; C17-C18-N21-O22 -116°	0.00
2	N5-C6-N7-S8 -179°; C6-N7-S8-O9 54°; N7-S8-C11-N12 -38°; N16-C17-C18-F19 79°; C17-C18-N21-O22 -64°	0.81
3	N5-C6-N7-S8 179°; C6-N7-S8-O9 -55°; N7-S8-C11-N12 42°; N16-C17-C18-F19 -71°; C17-C18-N21-O22 61°	0.84
4	N5-C6-N7-S8 0°; C6-N7-S8-O9 -56°; N7-S8-C11-N12 40°; N16-C17-C18-F19 36°; C17-C18-N21-O22 -36°	2.23